## Geometry and vibrations of O=C[C@H]1C[C@H](CO[C@@]23CO[C@H]4O[C@H](B(O)O)C[C@]42CCO3)SCN1, C14H22BNO7S, calculated (gas phase, Å, at the energy minimum)

46
O=C[C@H]1C[C@H](CO[C@@]23CO[C@H]4O[C@H](B(O)O)C[C@]42CCO3)SCN1 C14H22BNO7S
O 1.6564 -3.8808 -4.6182
C 1.0854 -3.7917 -3.5607
C 1.1154 -2.5562 -2.6969
C 2.0022 -2.8890 -1.4807
C 2.1439 -1.7332 -0.4916
C 0.8453 -1.4366 0.2361
O 1.1514 -0.6061 1.3396
C 0.0546 -0.1267 2.0446
C 0.5774 0.6651 3.2337
O -0.5164 1.5010 3.5956
C -1.0859 1.9566 2.4122
O -0.4167 3.1167 1.9514
C -0.4816 3.0987 0.5088
B -1.8375 3.7650 0.0203
O -2.2565 3.5711 -1.2578
O -2.5674 4.5280 0.8756
C -0.2864 1.6264 0.1341
C -0.8940 0.8751 1.3177
C -2.1600 0.0635 1.0729
C -2.1414 -0.8991 2.2488
O -0.7628 -1.2050 2.4571
S 2.8552 -0.2752 -1.3124
C 1.6847 -0.2094 -2.7143
N 1.5430 -1.4180 -3.4779
H 0.5417 -4.6527 -3.1322
H 0.0913 -2.3738 -2.3500
H 1.5884 -3.7573 -0.9587
H 2.9950 -3.1598 -1.8445
H 2.8810 -2.0071 0.2641
H 0.1262 -0.9432 -0.4252
H 0.3966 -2.3697 0.5874
H 1.4451 1.2570 2.9369
H 0.8177 0.0261 4.0770
H -2.1345 2.1852 2.6256
H 0.3582 3.7045 0.1611
H -3.0617 4.0553 -1.4535
H -2.1232 4.5695 1.7287
H 0.7745 1.3919 0.0442
H -0.7805 1.3820 -0.8061
H -2.0840 -0.4820 0.1316
H -3.0605 0.6766 1.0420
H -2.6628 -1.8351 2.0624
H -2.5528 -0.4338 3.1475
H 2.0449 0.5922 -3.3545
H 0.7046 0.0813 -2.3339
H 2.3868 -1.6469 -3.9881

Vibrational wavenumbers, cm⁻¹: 20, 32, 38, 51, 54, 78, 86, 97, 125, 132, 163, 177, 183, 220, 233, 237, 263, 286, 312, 321, 330, 349, 371, 391, 407, 422, 428, 460, 500, 511, 545, 552, 591, 615, 632, 644, 661, 675, 687, 689, 712, 723, 739, 777, 785, 821, 826, 883, 885, 899, 913, 935, 966, 982, 985, 991, 1004, 1009, 1023, 1031, 1035, 1052, 1059, 1073, 1078, 1090, 1107, 1110, 1126, 1132, 1154, 1165, 1174, 1179, 1212, 1226, 1234, 1240, 1247, 1254, 1260, 1263, 1268, 1281, 1294, 1301, 1304, 1314, 1336, 1340, 1342, 1362, 1378, 1378, 1381, 1396, 1405, 1417, 1420, 1426, 1452, 1473, 1476, 1496, 1503, 1506, 1512, 1525, 1533, 1785, 2931, 3007, 3016, 3021, 3030, 3038, 3050, 3051, 3054, 3057, 3058, 3059, 3077, 3082, 3104, 3110, 3118, 3126, 3156, 3536, 3803, 3852
Zero-point energy: 10.282 eV
Entropy at 298.15 K (vibrations below 60 cm^-1 counted as 60): 648.3 J/(mol K)
Rotational constants (GHz): 0.362, 0.134, 0.118